Calculated deprotonation enthalpies (isolated molecules, 298.15 K, machine-learned potential, ±2 kJ/mol):

**CSC(C[SiH3])OC(C)=O**

| ion formed | atom | deprotonation enthalpy (kJ/mol) |
| --- | --- | --- |
| [CH2-]C(=O)OC(C[SiH3])SC | C | 1511.6 |

**CCC(C)(C)C(C)=O**

| ion formed | atom | deprotonation enthalpy (kJ/mol) |
| --- | --- | --- |
| [CH2-]C(=O)C(C)(C)CC | C | 1529.4 |

**CCC(C)(C)CC#N**

| ion formed | atom | deprotonation enthalpy (kJ/mol) |
| --- | --- | --- |
| CCC(C)(C)[CH-]C#N | C | 1561.2 |

**CCC(C)(C)CC(=O)O**

| ion formed | atom | deprotonation enthalpy (kJ/mol) |
| --- | --- | --- |
| CCC(C)(C)CC(=O)[O-] | O | 1437.9 |
| CCC(C)(C)[CH-]C(=O)O | C | 1535.3 |